**Conformers, computed (isolated molecules, atoms numbered as in the SMILES, hydrogens last, ±0.1 kcal/mol)**

C=C[C@@H](F)OC/C=C\S:

{"conformer": "1", "shape": "C1-C2-C3-F4 120°; C2-C3-O5-C6 176°; C3-O5-C6-C7 -59°; O5-C6-C7-C8 -54°; C7-C8-S9-H18 11°", "energy_above_the_lowest_kcal_per_mol": 0.00}
{"conformer": "2", "shape": "C1-C2-C3-F4 6°; C2-C3-O5-C6 174°; C3-O5-C6-C7 -67°; O5-C6-C7-C8 105°; C7-C8-S9-H18 -11°", "energy_above_the_lowest_kcal_per_mol": 0.40}
{"conformer": "3", "shape": "C1-C2-C3-F4 113°; C2-C3-O5-C6 170°; C3-O5-C6-C7 -75°; O5-C6-C7-C8 119°; C7-C8-S9-H18 -170°", "energy_above_the_lowest_kcal_per_mol": 0.51}
{"conformer": "4", "shape": "C1-C2-C3-F4 -132°; C2-C3-O5-C6 168°; C3-O5-C6-C7 -75°; O5-C6-C7-C8 118°; C7-C8-S9-H18 -171°", "energy_above_the_lowest_kcal_per_mol": 0.82}
{"conformer": "5", "shape": "C1-C2-C3-F4 115°; C2-C3-O5-C6 174°; C3-O5-C6-C7 -172°; O5-C6-C7-C8 -143°; C7-C8-S9-H18 160°", "energy_above_the_lowest_kcal_per_mol": 0.95}

C(=N/C1CC1)/c1nnns1:

{"conformer": "1", "shape": "C1-N2-C3-C4 152°; N2-C1-C6-N7 -178°", "energy_above_the_lowest_kcal_per_mol": 0.00}
{"conformer": "2", "shape": "C1-N2-C3-C4 -148°; N2-C1-C6-N7 5°", "energy_above_the_lowest_kcal_per_mol": 0.36}

CC(=O)NCc1cccc(NC(C)=O)c1:

{"conformer": "1", "shape": "C1-C2-N4-C5 -175°; C2-N4-C5-C6 87°; N4-C5-C6-C7 102°; C9-C10-N11-C12 1°; C10-N11-C12-C13 177°", "energy_above_the_lowest_kcal_per_mol": 0.00}
{"conformer": "2", "shape": "C1-C2-N4-C5 -173°; C2-N4-C5-C6 87°; N4-C5-C6-C7 -84°; C9-C10-N11-C12 170°; C10-N11-C12-C13 -175°", "energy_above_the_lowest_kcal_per_mol": 0.53}
{"conformer": "3", "shape": "C1-C2-N4-C5 -176°; C2-N4-C5-C6 97°; N4-C5-C6-C7 -61°; C9-C10-N11-C12 -2°; C10-N11-C12-C13 -177°", "energy_above_the_lowest_kcal_per_mol": 1.29}
{"conformer": "4", "shape": "C1-C2-N4-C5 175°; C2-N4-C5-C6 -93°; N4-C5-C6-C7 70°; C9-C10-N11-C12 1°; C10-N11-C12-C13 177°", "energy_above_the_lowest_kcal_per_mol": 1.31}
{"conformer": "5", "shape": "C1-C2-N4-C5 -176°; C2-N4-C5-C6 -163°; N4-C5-C6-C7 96°; C9-C10-N11-C12 -174°; C10-N11-C12-C13 178°", "energy_above_the_lowest_kcal_per_mol": 1.59}

C[C@@H]1OCSCC[C@@H]2C[C@@H](C(N)=O)N[C@@H]21:

{"conformer": "1", "shape": "C9-C10-C11-N12 131°; C10-C11-N12-H30 174°", "energy_above_the_lowest_kcal_per_mol": 0.00}
{"conformer": "2", "shape": "C9-C10-C11-N12 -75°; C10-C11-N12-H30 179°; hydrogen bond N14-H···O13 2.20 Å", "energy_above_the_lowest_kcal_per_mol": 2.37}
{"conformer": "3", "shape": "C9-C10-C11-N12 106°; C10-C11-N12-H30 5°", "energy_above_the_lowest_kcal_per_mol": 3.90}

C[C@@H]1OCSCC[C@@H]2C[C@H](C(N)=O)N[C@@H]21:

{"conformer": "1", "shape": "C9-C10-C11-N12 -114°; C10-C11-N12-H30 -2°", "energy_above_the_lowest_kcal_per_mol": 0.00}
{"conformer": "2", "shape": "C9-C10-C11-N12 80°; C10-C11-N12-H30 14°; hydrogen bond N14-H···O13 2.18 Å", "energy_above_the_lowest_kcal_per_mol": 1.77}
{"conformer": "3", "shape": "C9-C10-C11-N12 -158°; C10-C11-N12-H30 -2°", "energy_above_the_lowest_kcal_per_mol": 1.86}
{"conformer": "4", "shape": "C9-C10-C11-N12 79°; C10-C11-N12-H30 8°; hydrogen bond N14-H···O13 2.19 Å", "energy_above_the_lowest_kcal_per_mol": 3.06}

C[C@@H]1OCSCC[C@@H]2C[C@H](C(N)=O)N[C@H]21:

{"conformer": "1", "shape": "C9-C10-C11-N12 -99°; C10-C11-N12-H30 2°", "energy_above_the_lowest_kcal_per_mol": 0.00}
{"conformer": "2", "shape": "C9-C10-C11-N12 -121°; C10-C11-N12-H30 -178°", "energy_above_the_lowest_kcal_per_mol": 0.08}
{"conformer": "3", "shape": "C9-C10-C11-N12 -112°; C10-C11-N12-H30 -8°", "energy_above_the_lowest_kcal_per_mol": 1.46}
{"conformer": "4", "shape": "C9-C10-C11-N12 -131°; C10-C11-N12-H30 0°", "energy_above_the_lowest_kcal_per_mol": 1.47}